Isomers (calculated, isolated molecules, 298.15 K)

C14H22ClNO5S (±1.3 kJ/mol)

isomer	ΔH relative to the lowest isomer listed (kJ/mol)
COC(=O)[C@H]1[C@H](C)[C@@H]([N+](=O)[O-])CS[C@](C)(C(=O)C(C)C)[C@@H]1Cl	0
COC(=O)[C@H]1[C@H](C)[C@H]([N+](=O)[O-])CS[C@@](C)(C(=O)C(C)C)[C@@H]1Cl	7
COC(=O)[C@H]1[C@@H](C)[C@H]([N+](=O)[O-])CS[C@@](C)(C(=O)C(C)C)[C@H]1Cl	19
COC(=O)[C@H]1[C@@H](C)[C@@H]([N+](=O)[O-])CS[C@](C)(C(=O)C(C)C)[C@H]1Cl	21

C10H18OS (±0.9 kJ/mol)

isomer	ΔH relative to the lowest isomer listed (kJ/mol)
C1CCC[C@H]2SCOC[C@@H]2CC1	0
C1CCC[C@H]2SCOC[C@H]2CC1	1

C15H19NO (±1.1 kJ/mol)

isomer	ΔH relative to the lowest isomer listed (kJ/mol)
C(#C[C@H]1CC[C@@H]2CCOC[C@H]2C1)c1cc[nH]c1	0
C(#C[C@H]1CC[C@H]2CCOC[C@H]2C1)c1cc[nH]c1	8
C(#C[C@H]1CC[C@H]2CCOC[C@@H]2C1)c1cc[nH]c1	0
C(#C[C@H]1CC[C@@H]2CCOC[C@@H]2C1)c1cc[nH]c1	33

C4H3ClOS (±1.4 kJ/mol)

isomer	ΔH relative to the lowest isomer listed (kJ/mol)
Sc1ccc(Cl)o1	53
Oc1ccc(Cl)s1	27
Sc1cocc1Cl	59
Oc1cscc1Cl	0

C7H13FO3 (±2 kJ/mol)

isomer	ΔH relative to the lowest isomer listed (kJ/mol)
C[C@H](CCO)OC(=O)CCF	6
CC(=O)C[C@H](O)[C@H](O)CCF	33
CO[C@H]1CC[C@](O)(F)C[C@H]1O	19
CC(C)(C)[C@H](O)C(=O)OCF	0
CO[C@H]1OCC[C@H]1[C@H](F)CO	102
CCO[C@H]1OC[C@@H](OC)[C@@H]1F	145

C13H27N3O3S2 (±1.3 kJ/mol)

isomer	ΔH relative to the lowest isomer listed (kJ/mol)
CS(=O)(=O)CS[C@H]1C[C@H]2CCCNCC[C@H]2O[C@@H](NN)C1	1
CS(=O)(=O)CS[C@H]1C[C@H]2CCCNCC[C@H]2O[C@H](NN)C1	12
CS(=O)(=O)CS[C@H]1C[C@@H]2CCCNCC[C@H]2O[C@H](NN)C1	0
CS(=O)(=O)CS[C@H]1C[C@H]2CCCNCC[C@@H]2O[C@@H](NN)C1	0

C16H16O (±1.1 kJ/mol)

isomer	ΔH relative to the lowest isomer listed (kJ/mol)
Cc1ccc(/C=C\OCc2ccccc2)cc1	0
Cc1ccc(/C=C/OCc2ccccc2)cc1	1

C11H20F3N2O2PS2 (±1.3 kJ/mol)

isomer	ΔH relative to the lowest isomer listed (kJ/mol)
CN[C@]1(SC)[C@H](S)C[C@@H]1NC(=O)C[P@](C)COC(F)(F)F	4
CN[C@]1(SC)[C@H](NC(=O)C[P@@](C)COC(F)(F)F)C[C@H]1S	11
CN[C@@]1(SC)[C@H](NC(=O)C[P@](C)COC(F)(F)F)C[C@H]1S	0
CN[C@]1(SC)[C@@H](S)C[C@H]1NC(=O)C[P@@](C)COC(F)(F)F	4